**Enthalpies of isomers of C13H15N, computed (gas phase, 298.15 K, ±0.2 kcal/mol)**

{"isomer": "C#C[C@@H]1CC[C@H](c2ccc(N)cc2)C1", "delta_h_relative_to_the_lowest_isomer_listed_kcal_per_mol": 0.0}
{"isomer": "C#C[C@@H]1CC[C@@H](c2ccc(N)cc2)C1", "delta_h_relative_to_the_lowest_isomer_listed_kcal_per_mol": 0.3}